# Enthalpies of isomers (computed, gas phase, 298.15 K, machine-learned potential, ±1.1 kJ/mol)

## C7H10F2O2

isomer,ΔH relative to the lowest isomer listed (kJ/mol)
O=C(O)[C@H]1CCC[C@@H]1C(F)F,0
O=C(O)[C@H]1CCC[C@H]1C(F)F,3

## C15H20N3OP

isomer,ΔH relative to the lowest isomer listed (kJ/mol)
CC(=O)c1nncn1[P@](C)CC[C@H](C)c1ccccc1,9
CC(=O)c1nncn1[P@](C)CC[C@@H](C)c1ccccc1,0